Isomers of C10H10BrNO2 (calculated, gas phase, 298.15 K, ±0.6 kcal/mol):

isomer	ΔH relative to the lowest isomer listed (kcal/mol)
Cc1ccc(CC(=O)O/N=C\Br)cc1	38.5
Nc1ccc(/C(O)=C/C(=O)CBr)cc1	0.0